# Computed reaction enthalpies from bond strengths (isolated molecules, 298.15 K, bond dissociation enthalpies in kJ/mol, ±2 kJ/mol)

C#CCCOC(=N)CC(C)C + S (hydrogen sulfide) -> C#CCCS + CC(C)CC(=N)O
Broken: C-O in C#CCCOC(=N)CC(C)C 339.8, S-H in S (hydrogen sulfide) 380.5
Formed: C-S in C#CCCS 316.6, O-H in CC(C)CC(=N)O 418.7
ΔH = 720.3 - 735.3 = -15.0 kJ/mol